Geometry, calculated (isolated molecules, Å, at the energy minimum)

16
C6H7NOS
H 0.358 -0.672 -2.538
O -0.094 3.212 2.018
H -1.625 -3.798 -0.282
N 0.327 1.075 1.168
C -1.133 -2.872 -0.526
C -0.668 -2.470 -1.748
H 1.729 2.242 2.120
S -0.856 -1.706 0.693
C 0.411 0.651 -0.029
H -0.751 -3.064 -2.645
H 1.223 2.892 0.539
C 0.881 2.381 1.443
C -0.103 -0.644 -0.429
H 0.877 1.242 -0.825
C -0.074 -1.185 -1.691
H -0.502 2.715 2.732
SMILES: OC/N=C/c1cccs1

16
C6H7NOS
H -1.035 3.811 0.904
H -0.186 2.231 -0.879
S -0.277 -0.522 -1.363
H 1.322 -1.957 1.519
N -0.277 1.729 1.139
C 0.253 -2.120 -1.632
H 1.260 -3.655 -0.492
C 0.858 -2.655 -0.526
C -0.922 2.176 -0.068
H -1.727 1.500 -0.370
C 0.234 0.564 1.222
H 0.090 -2.585 -2.589
C 0.891 -1.744 0.553
C 0.309 -0.530 0.261
O -1.500 3.439 0.150
H 0.708 0.317 2.171
SMILES: OC/N=C\c1cccs1

22
C9H11NS
C 0.470 -1.838 -1.144
H -1.161 2.984 0.459
H 1.009 1.146 -3.772
H -1.049 -2.478 0.225
C 1.594 0.056 -1.854
C -0.103 0.612 2.630
H -0.006 -1.488 2.204
H -1.641 -1.472 -1.094
H 0.394 -2.780 -1.688
S 1.959 1.432 -2.873
H 1.304 -1.914 -0.435
C -0.427 1.874 2.144
C -0.832 -1.593 -0.374
H 0.264 0.499 3.641
H -0.309 2.745 2.772
H -1.423 0.993 -0.975
C -0.908 2.007 0.846
C -0.736 -0.386 0.515
C -1.059 0.885 0.039
C -0.257 -0.507 1.820
N 0.680 -0.779 -2.116
H 2.235 0.001 -0.970
SMILES: S/C=N/CCc1ccccc1

9
C2H4ClNS
Cl -1.458 -2.161 -0.073
H 2.701 0.331 0.594
H 0.103 0.991 -1.264
C 0.688 0.572 -0.441
S 2.368 1.030 -0.498
C -1.208 -0.443 0.345
N 0.199 -0.171 0.464
H -1.704 0.141 -0.432
H -1.691 -0.290 1.304
SMILES: S/C=N/CCl

9
C2H4BrNS
C 0.617 0.239 0.598
N -0.425 0.453 -0.392
H 2.325 0.631 -0.971
H -1.565 -1.120 0.386
C -1.413 -0.317 -0.333
H 0.340 -0.490 1.365
H 0.833 1.190 1.074
S 2.121 -0.415 -0.163
Br -2.834 -0.171 -1.564
SMILES: SC/N=C/Br